## Isomers of C10H8FN3O2S, calculated (gas phase, 298.15 K, machine-learned potential, ±3 kJ/mol)

isomer,relative enthalpy (kJ/mol)
CN(c1cccc(C(=O)O)c1)c1nc(F)ns1,0
O=S(=O)(Nc1cncnc1F)c1ccccc1,96
O=S(=O)(Nc1ccccc1)c1cc(F)ncn1,99
O=S(=O)(Nc1cccc(F)c1)c1cccnn1,211